**Conformers, computed (isolated molecules, atoms numbered as in the SMILES, hydrogens last, ±0.1 kcal/mol)**

C=C[C@]1(SC)N[C@H](CN)[C@@H]2CCCCC[C@H]21:

| conformer | shape | relative energy (kcal/mol) |
| --- | --- | --- |
| 1 | C1-C2-C3-S4 -14°; C2-C3-S4-C5 -75°; N6-C7-C8-N9 63°; C7-C8-N9-H27 74° | 0.00 |
| 2 | C1-C2-C3-S4 122°; C2-C3-S4-C5 -70°; N6-C7-C8-N9 -52°; C7-C8-N9-H27 50° | 0.47 |
| 3 | C1-C2-C3-S4 108°; C2-C3-S4-C5 -70°; N6-C7-C8-N9 -52°; C7-C8-N9-H27 -87°; hydrogen bond N6-H···N9 2.30 Å | 0.75 |
| 4 | C1-C2-C3-S4 -124°; C2-C3-S4-C5 -76°; N6-C7-C8-N9 64°; C7-C8-N9-H27 -55° | 3.49 |
| 5 | C1-C2-C3-S4 123°; C2-C3-S4-C5 -179°; N6-C7-C8-N9 57°; C7-C8-N9-H27 -51° | 4.20 |

C=C[C@]1(SC)N[C@@H](CN)[C@H]2CCCCC[C@H]21:

| conformer | shape | relative energy (kcal/mol) |
| --- | --- | --- |
| 1 | C1-C2-C3-S4 111°; C2-C3-S4-C5 -61°; N6-C7-C8-N9 -67°; C7-C8-N9-H27 -64° | 0.00 |
| 2 | C1-C2-C3-S4 -101°; C2-C3-S4-C5 -161°; N6-C7-C8-N9 179°; C7-C8-N9-H27 -70° | 2.93 |
| 3 | C1-C2-C3-S4 -117°; C2-C3-S4-C5 -73°; N6-C7-C8-N9 -180°; C7-C8-N9-H27 -178° | 3.08 |
| 4 | C1-C2-C3-S4 -112°; C2-C3-S4-C5 45°; N6-C7-C8-N9 179°; C7-C8-N9-H27 65° | 3.36 |

C=CC1(SCc2cncc([Si](C)(C)C)c2)CCCC1:

| conformer | shape | relative energy (kcal/mol) |
| --- | --- | --- |
| 1 | C1-C2-C3-S4 -118°; C2-C3-S4-C5 55°; C3-S4-C5-C6 64°; S4-C5-C6-C7 -127°; C9-C10-Si11-C12 -124° | 0.00 |
| 2 | C1-C2-C3-S4 -119°; C2-C3-S4-C5 54°; C3-S4-C5-C6 64°; S4-C5-C6-C7 -125°; C9-C10-Si11-C12 -62° | 0.17 |
| 3 | C1-C2-C3-S4 117°; C2-C3-S4-C5 -55°; C3-S4-C5-C6 -70°; S4-C5-C6-C7 -58°; C9-C10-Si11-C12 -11° | 0.60 |
| 4 | C1-C2-C3-S4 113°; C2-C3-S4-C5 -68°; C3-S4-C5-C6 165°; S4-C5-C6-C7 106°; C9-C10-Si11-C12 -119° | 1.33 |
| 5 | C1-C2-C3-S4 112°; C2-C3-S4-C5 -67°; C3-S4-C5-C6 171°; S4-C5-C6-C7 -89°; C9-C10-Si11-C12 144° | 1.70 |

C=C[C@]1([N+](=O)[O-])CCCc2ncnnc2C1:

| conformer | shape | relative energy (kcal/mol) |
| --- | --- | --- |
| 1 | C1-C2-C3-N4 -102°; C2-C3-N4-O5 138° | 0.00 |
| 2 | C1-C2-C3-N4 94°; C2-C3-N4-O5 -56° | 0.67 |
| 3 | C1-C2-C3-N4 125°; C2-C3-N4-O5 -104° | 1.12 |
| 4 | C1-C2-C3-N4 -126°; C2-C3-N4-O5 -74° | 1.18 |
| 5 | C1-C2-C3-N4 -134°; C2-C3-N4-O5 -67° | 1.28 |